Bond lengths and angles, computed (isolated molecules, atoms numbered as in the SMILES, hydrogens last):

**FC(F)(F)/C=C(/C1CC1)[C@@H]1CO1**

bond     length (Å)
F1-C2    1.343
C2-F3    1.343
C2-F4    1.337
C2-C5    1.494
C5=C6    1.338
C6-C7    1.482
C7-C8    1.498
C8-C9    1.500
C6-C10   1.488
C10-C11  1.467
C11-O12  1.425
C9-C7    1.514
O12-C10  1.432
C5-H13   1.079
C7-H14   1.080
C8-H15   1.079
C8-H16   1.079
C9-H17   1.079
C9-H18   1.080
C10-H19  1.081
C11-H20  1.082
C11-H21  1.082

angle      value (degrees)
F1-C2-F3   106.3
F1-C2-F4   107.0
F1-C2-C5   112.9
F3-C2-F4   106.9
F3-C2-C5   112.9
F4-C2-C5   110.5
C2-C5-C6   124.3
C5-C6-C7   122.3
C5-C6-C10  121.8
C7-C6-C10  115.9
C6-C7-C8   122.4
C6-C7-C9   119.1
C8-C7-C9   59.8
C7-C8-C9   60.7

**FC(F)(F)/C=C(\C1CC1)[C@@H]1CO1**

bond     length (Å)
F1-C2    1.345
C2-F3    1.337
C2-F4    1.339
C2-C5    1.492
C5=C6    1.335
C6-C7    1.490
C7-C8    1.506
C8-C9    1.502
C6-C10   1.487
C10-C11  1.468
C11-O12  1.428
C9-C7    1.501
O12-C10  1.421
C5-H13   1.081
C7-H14   1.082
C8-H15   1.079
C8-H16   1.080
C9-H17   1.079
C9-H18   1.078
C10-H19  1.085
C11-H20  1.082
C11-H21  1.083

angle      value (degrees)
F1-C2-F3   106.7
F1-C2-F4   106.5
F1-C2-C5   112.2
F3-C2-F4   107.0
F3-C2-C5   113.7
F4-C2-C5   110.2
C2-C5-C6   124.9
C5-C6-C7   125.7
C5-C6-C10  119.1
C7-C6-C10  115.2
C6-C7-C8   119.4
C6-C7-C9   121.0
C8-C7-C9   59.9
C7-C8-C9   59.9

**CS(=O)(=O)/N=C/C=C\C(N)=O**

bond     length (Å)
C1-S2    1.758
S2=O3    1.431
S2=O4    1.427
S2-N5    1.683
N5=C6    1.283
C6-C7    1.460
C7=C8    1.341
C8-C9    1.492
C9-N10   1.360
C9=O11   1.216
C1-H12   1.087
C1-H13   1.085
C1-H14   1.086
C6-H15   1.087
C7-H16   1.082
C8-H17   1.083
N10-H18  1.001
N10-H19  1.004

angle       value (degrees)
C1-S2-O3    108.8
C1-S2-O4    109.0
C1-S2-N5    99.3
O3-S2-O4    120.0
O3-S2-N5    111.6
O4-S2-N5    106.1
S2-N5-C6    115.4
N5-C6-C7    117.3
C6-C7-C8    126.0
C7-C8-C9    125.4
C8-C9-N10   113.6
C8-C9-O11   124.0
N10-C9-O11  122.4

**CS(=O)(=O)/N=C\C=C/C(N)=O**

bond     length (Å)
C1-S2    1.755
S2=O3    1.431
S2=O4    1.432
S2-N5    1.673
N5=C6    1.284
C6-C7    1.465
C7=C8    1.343
C8-C9    1.492
C9-N10   1.358
C9=O11   1.218
C1-H12   1.087
C1-H13   1.085
C1-H14   1.085
C6-H15   1.082
C7-H16   1.081
C8-H17   1.083
N10-H18  1.001
N10-H19  1.003

angle       value (degrees)
C1-S2-O3    108.7
C1-S2-O4    108.7
C1-S2-N5    98.8
O3-S2-O4    119.6
O3-S2-N5    109.5
O4-S2-N5    109.5
S2-N5-C6    120.0
N5-C6-C7    126.6
C6-C7-C8    124.6
C7-C8-C9    126.5
C8-C9-N10   113.3
C8-C9-O11   124.7
N10-C9-O11  122.0

**CS(=O)(=O)/N=C\C=C\C(N)=O**

bond     length (Å)
C1-S2    1.754
S2=O3    1.432
S2=O4    1.430
S2-N5    1.675
N5=C6    1.282
C6-C7    1.458
C7=C8    1.340
C8-C9    1.490
C9-N10   1.358
C9=O11   1.217
C1-H12   1.085
C1-H13   1.085
C1-H14   1.087
C6-H15   1.088
C7-H16   1.081
C8-H17   1.083
N10-H18  1.004
N10-H19  1.002

angle       value (degrees)
C1-S2-O3    108.9
C1-S2-O4    109.0
C1-S2-N5    99.1
O3-S2-O4    119.5
O3-S2-N5    109.3
O4-S2-N5    109.1
S2-N5-C6    118.4
N5-C6-C7    128.5
C6-C7-C8    119.7
C7-C8-C9    125.0
C8-C9-N10   116.5
C8-C9-O11   120.2
N10-C9-O11  123.3

**C=Cc1cnc(OCC)nc1CCc1cc(C#N)nnc1C**

bond     length (Å)
C1=C2    1.336
C2-C3    1.470
C3:C4    1.402
C4:N5    1.323
N5:C6    1.337
C6-O7    1.333
O7-C8    1.435
C8-C9    1.512
C6:N10   1.326
N10:C11  1.342
C11-C12  1.501
C12-C13  1.542
C13-C14  1.502
C14:C15  1.378
C15:C16  1.392
C16-C17  1.440
C17#N18  1.157
C16:N19  1.333
N19:N20  1.325
N20:C21  1.339
C21-C22  1.498
C11:C3   1.394
C21:C14  1.407
C1-H23   1.082
C1-H24   1.080
C2-H25   1.084
C4-H26   1.084
C8-H27   1.086
C8-H28   1.088
C9-H29   1.088
C9-H30   1.089
C9-H31   1.088
C12-H32  1.089
C12-H33  1.089
C13-H34  1.089
C13-H35  1.091
C15-H36  1.082
C22-H37  1.090
C22-H38  1.086
C22-H39  1.090

angle        value (degrees)
C1-C2-C3     123.8
C2-C3-C4     120.8
C2-C3-C11    124.1
C4-C3-C11    115.1
C3-C4-N5     124.2
C4-N5-C6     115.1
N5-C6-O7     113.6
N5-C6-N10    126.8
O7-C6-N10    119.6
C6-O7-C8     117.9
O7-C8-C9     111.4
C6-N10-C11   117.1
N10-C11-C12  114.5
N10-C11-C3   121.7